Calculated conformers (gas phase, atoms numbered as in the SMILES, hydrogens last, machine-learned potential, ±0.1 kcal/mol):

**CC(C)[C@H]1C[C@@H]1/C=C/Br**

conformer	shape	energy above the lowest (kcal/mol)
1	C1-C2-C4-C5 84°; C5-C6-C7-C8 21°	0.00
2	C1-C2-C4-C5 -154°; C5-C6-C7-C8 -95°	0.11
3	C1-C2-C4-C5 -154°; C5-C6-C7-C8 -31°	0.81
4	C1-C2-C4-C5 -26°; C5-C6-C7-C8 20°	1.49
5	C1-C2-C4-C5 -35°; C5-C6-C7-C8 -98°	1.64

**CC(C)[C@H]1C[C@@H]1/C=C\Br**

conformer	shape	energy above the lowest (kcal/mol)
1	C1-C2-C4-C5 85°; C5-C6-C7-C8 151°	0.00
2	C1-C2-C4-C5 -151°; C5-C6-C7-C8 152°	1.36
3	C1-C2-C4-C5 83°; C5-C6-C7-C8 -36°	3.20